Calculated conformers (isolated molecules, atoms numbered as in the SMILES, hydrogens last, machine-learned potential, ±0.4 kJ/mol)

**OC[C@H](C[C@H]1[C@@H]2NCCC[C@H]2CC[C@H]1Br)N1CCc2[nH]ccc21**

conformer,shape,relative energy (kJ/mol)
1,H24-O1-C2-C3 -36°; O1-C2-C3-C4 179°; C2-C3-C4-C5 176°; C3-C4-C5-C6 169°; C2-C3-N16-C17 77°,0.00
2,H24-O1-C2-C3 -62°; O1-C2-C3-C4 -62°; C2-C3-C4-C5 179°; C3-C4-C5-C6 88°; C2-C3-N16-C17 -78°,6.23
3,H24-O1-C2-C3 61°; O1-C2-C3-C4 -73°; C2-C3-C4-C5 -177°; C3-C4-C5-C6 -179°; C2-C3-N16-C17 61°,8.62
4,H24-O1-C2-C3 -164°; O1-C2-C3-C4 -45°; C2-C3-C4-C5 -80°; C3-C4-C5-C6 67°; C2-C3-N16-C17 -169°,13.21

**OC[C@H](C[C@H]1[C@@H]2NCCC[C@@H]2CC[C@@H]1Br)N1CCc2[nH]ccc21**

conformer,shape,relative energy (kJ/mol)
1,H24-O1-C2-C3 60°; O1-C2-C3-C4 48°; C2-C3-C4-C5 58°; C3-C4-C5-C6 -86°; C2-C3-N16-C17 -73°; C4 on C5 equatorial; N7 on C6 equatorial; C10 on C11 axial; Br15 on C14 equatorial; C5 on C6 axial; C12 on C11 equatorial,0.00
2,H24-O1-C2-C3 -31°; O1-C2-C3-C4 178°; C2-C3-C4-C5 64°; C3-C4-C5-C6 -84°; C2-C3-N16-C17 70°,8.70
3,H24-O1-C2-C3 -41°; O1-C2-C3-C4 179°; C2-C3-C4-C5 100°; C3-C4-C5-C6 -64°; C2-C3-N16-C17 -159°,8.79
4,H24-O1-C2-C3 -50°; O1-C2-C3-C4 -65°; C2-C3-C4-C5 177°; C3-C4-C5-C6 -45°; C2-C3-N16-C17 -76°,13.06

**OC[C@H](CCCCN1COC[C@H]2CCCCS[C@H]2C1)c1c[nH]nn1**

conformer,shape,relative energy (kJ/mol)
1,H25-O1-C2-C3 -71°; O1-C2-C3-C4 -178°; C2-C3-C4-C5 180°; C3-C4-C5-C6 -55°; C4-C5-C6-C7 -54°,0.00
2,H25-O1-C2-C3 -73°; O1-C2-C3-C4 177°; C2-C3-C4-C5 171°; C3-C4-C5-C6 -180°; C4-C5-C6-C7 -57°,8.95
3,H25-O1-C2-C3 -55°; O1-C2-C3-C4 -169°; C2-C3-C4-C5 55°; C3-C4-C5-C6 -98°; C4-C5-C6-C7 164°; hydrogen bond O1-H···N24 2.00 Å,9.36
4,H25-O1-C2-C3 75°; O1-C2-C3-C4 -63°; C2-C3-C4-C5 175°; C3-C4-C5-C6 174°; C4-C5-C6-C7 -87°,10.82
5,H25-O1-C2-C3 -170°; O1-C2-C3-C4 -174°; C2-C3-C4-C5 57°; C3-C4-C5-C6 55°; C4-C5-C6-C7 176°,23.56

**OC[C@H](CCCCN1COC[C@H]2CCCCS[C@@H]2C1)c1c[nH]nn1**

conformer,shape,relative energy (kJ/mol)
1,H25-O1-C2-C3 -54°; O1-C2-C3-C4 -171°; C2-C3-C4-C5 62°; C3-C4-C5-C6 168°; C4-C5-C6-C7 76°; hydrogen bond O1-H···N24 2.01 Å,0.00
2,H25-O1-C2-C3 62°; O1-C2-C3-C4 71°; C2-C3-C4-C5 -52°; C3-C4-C5-C6 -66°; C4-C5-C6-C7 -55°; hydrogen bond O1-H···N24 2.02 Å,6.38
3,H25-O1-C2-C3 -68°; O1-C2-C3-C4 -53°; C2-C3-C4-C5 -54°; C3-C4-C5-C6 -173°; C4-C5-C6-C7 -175°,15.07
4,H25-O1-C2-C3 -68°; O1-C2-C3-C4 60°; C2-C3-C4-C5 59°; C3-C4-C5-C6 178°; C4-C5-C6-C7 -66°,16.71
5,H25-O1-C2-C3 179°; O1-C2-C3-C4 57°; C2-C3-C4-C5 57°; C3-C4-C5-C6 174°; C4-C5-C6-C7 -68°,17.77